# Geometry, computed (isolated molecules, Å, at the energy minimum)

## C#C[C@H]1C[C@]2(NO)CCCS[C@@]2([Si](C)(C)C)[C@H]1/C=N/O, C14H24N2O2SSi

44
C#C[C@H]1C[C@]2(NO)CCCS[C@@]2([Si](C)(C)C)[C@H]1/C=N/O C14H24N2O2SSi
H 1.2711 -2.8456 2.4200
C -0.8790 1.9122 -0.5499
H 0.5187 0.8401 -3.1051
N -3.5936 -0.1315 0.5671
H -0.4538 -3.4805 -1.0803
C -1.5003 2.9883 0.2199
H -1.0726 2.1162 -1.6030
S -0.4409 -1.6582 1.3513
H -1.8079 -2.4469 -1.5074
C 2.1047 -1.6491 -1.8692
H -1.1380 0.2253 -3.1100
C -2.5011 0.4611 0.8505
H 0.3402 3.0090 2.4572
C 0.7926 0.7209 0.7125
O -4.4760 -0.0836 1.6571
C -0.0887 -0.0629 -3.0537
H 1.9302 -0.5809 2.9718
H 0.1493 0.4729 2.6343
C 0.6501 1.8459 -0.2981
H 1.0454 2.7868 0.0768
H -2.3368 0.9230 1.8157
Si 0.3132 -1.1666 -1.5846
H 0.1301 -0.6474 -3.9508
H 2.7371 -0.7751 -2.0298
C 1.2981 -2.1160 1.6110
N 0.1379 1.2106 1.9399
C 2.2099 -0.9494 1.9827
H -5.2403 -0.5585 1.3247
C -0.1520 -0.3422 0.1128
H 2.7971 1.0324 1.3853
H -2.4434 4.6950 1.3784
H 1.1833 1.5958 -1.2147
H 2.5560 -2.2538 -1.0859
H -1.9395 0.0775 -1.0932
C -0.7681 -2.6776 -1.7452
C -1.9887 3.8993 0.8423
H 2.1279 -2.2355 -2.7915
H 1.6646 -2.6316 0.7244
H -0.7263 -3.0418 -2.7738
H 2.6671 -0.0968 0.0476
O 0.9355 2.2551 2.5132
H 3.2299 -1.3288 2.0764
C -1.4454 0.4812 -0.2094
C 2.2023 0.2118 0.9831

Rotational constants (GHz): 0.359, 0.281, 0.250

## C#C[C@H]1C[C@]2(NO)CCCS[C@@]2([Si](C)(C)C)[C@H]1/C=N\O, C14H24N2O2SSi

44
C#C[C@H]1C[C@]2(NO)CCCS[C@@]2([Si](C)(C)C)[C@H]1/C=N\O C14H24N2O2SSi
H 1.9281 4.2392 0.0101
C 0.0371 -2.3364 0.5668
H 2.4748 0.9570 -1.8878
C -0.2174 0.2696 -2.2292
C -1.9402 -0.0656 2.6231
C 0.2265 0.2038 0.2064
H -3.2887 -0.2934 -0.2202
C -1.1766 2.5963 1.5018
H 0.0459 -3.2827 0.0256
C -2.8983 0.7175 -0.1006
H 2.0052 -2.3727 -2.4992
H 2.3650 -1.2746 -0.2298
H -0.2623 2.7444 2.0742
S 1.5553 0.4051 1.4598
H -1.3111 0.2123 3.4684
H -2.9493 0.2923 2.8436
H -1.9859 -1.1516 2.5642
C 1.0788 -2.3866 1.6854
O 1.4057 3.4609 -0.1936
H 2.0431 -2.6771 1.2644
O 1.8577 -2.5961 -1.5754
C 0.3993 1.1267 -1.0604
H 0.8074 -3.1704 2.3958
C 0.3293 -1.2083 -0.4119
C 1.2235 -1.0815 2.4621
Si -1.4117 0.8016 1.0457
H -3.6892 1.3183 0.3547
H -2.7089 1.1321 -1.0907
H 1.9383 -0.1777 -5.2402
H -2.0245 2.8994 2.1205
N 1.6870 -1.3023 -0.9822
H -0.9652 -2.2073 0.9798
H -0.1948 2.0312 -0.9426
C 1.3372 -0.0594 -4.3730
H -1.1376 3.2569 0.6371
H 2.0814 -1.1347 3.1325
H -1.1170 0.7738 -2.5831
N 2.3178 2.6896 -0.9409
H -1.6333 -1.1102 -1.2979
C 1.8041 1.5854 -1.3223
C -0.5931 -1.1004 -1.6120
H 0.3431 -0.9109 3.0739
H -0.4402 -1.9194 -2.3108
C 0.6537 0.1059 -3.3922

Rotational constants (GHz): 0.362, 0.307, 0.257

## C#C[C@H]1C[C@@]2(NO)OCCC[C@H]2[C@H]1CNC(C)(C)C1CCCC1, C19H32N2O2

55
C#C[C@H]1C[C@@]2(NO)OCCC[C@H]2[C@H]1CNC(C)(C)C1CCCC1 C19H32N2O2
H -4.7715 1.7734 0.1865
H 3.9730 2.1778 1.5821
C 3.0014 -0.1205 0.6161
H -0.2723 -1.1573 0.4863
H -1.3848 2.2942 -0.4354
C -0.9503 -0.4973 -3.9073
H 4.0908 -0.0198 0.6894
C 2.7429 -1.2333 -0.4061
C 3.1066 1.7879 -1.0108
H 2.8416 1.1591 -1.8593
C -1.3099 -1.1084 0.1572
H 2.8626 -2.7974 2.5479
C -3.3941 0.4587 -1.5466
C -1.4419 0.2195 -3.0701
H -1.8836 -3.0597 0.9104
H -4.2628 1.0274 -1.8773
H 0.6079 1.8447 -1.7787
H 0.5250 0.1406 -1.3968
H -3.5088 -0.5589 -1.9131
H 3.3339 -1.1251 -1.3152
N -3.7894 1.7206 0.4463
O -3.7649 1.7694 1.8685
H 2.7292 -3.4100 -0.0962
H 1.3552 -2.5515 1.6869
C -3.6290 -1.8903 0.5163
N 0.9980 1.3192 0.2661
C 0.3049 1.1302 -1.0016
H 4.1555 -2.5722 0.5116
C -2.1977 -2.0178 0.9926
H -1.3348 -1.4397 -0.8862
O -4.0982 -0.5493 0.6060
C 2.4733 1.2919 0.2905
H -1.5941 0.6927 1.2830
C -1.1890 1.2746 -0.7745
H -2.1404 -1.7349 2.0466
H 1.5020 -0.2903 2.1694
H 0.6871 2.1955 0.6667
H -3.7083 -2.2432 -0.5182
H -4.1468 0.9235 2.1442
H 2.7874 2.8081 -1.2301
H 3.1463 -0.4538 2.7725
C 2.4834 -0.7085 1.9462
H 2.6351 3.2583 1.1800
C -1.7911 0.3347 0.2734
C 2.3994 -2.2374 1.7371
C -2.0622 1.0700 -2.0542
H 1.6893 -1.2592 -0.6878
H 2.3975 1.9541 2.3523
C 3.0731 -2.4948 0.3847
C -3.2900 0.4462 -0.0200
H -2.2466 2.0413 -2.5124
C 2.8961 2.2263 1.4224
H -4.3165 -2.4744 1.1246
H 4.1934 1.7846 -0.9182
H -0.5128 -1.1195 -4.6480

Rotational constants (GHz): 0.373, 0.172, 0.164

## C#C[C@H]1C[C@@]2(NO)OCCC[C@H]2[C@@H]1CNC(C)(C)C1CCCC1, C19H32N2O2

55
C#C[C@H]1C[C@@]2(NO)OCCC[C@H]2[C@@H]1CNC(C)(C)C1CCCC1 C19H32N2O2
H 2.6448 4.3807 1.4312
H -2.0181 0.7487 0.9342
C 1.8050 1.8914 0.5566
H -1.9413 -4.3268 -0.0244
C -1.5197 0.8119 -0.0441
H -2.8512 -1.4761 -1.6469
C -0.5817 2.0123 0.0142
H 3.6117 3.6323 2.7079
N -0.8166 -0.4047 -0.4117
H 0.2492 -4.4581 -3.4338
C -0.3831 -2.7956 -2.1378
C -2.8453 -1.7378 -0.5902
H 2.8778 0.3118 1.9685
C -1.4739 -1.8572 1.4991
C 0.2813 2.1882 -1.2713
H 0.4826 -2.5643 -0.2114
C -0.3108 3.1144 -2.2291
H -1.2124 2.8969 0.1215
C 1.6614 2.6342 -0.7660
H -2.3023 1.0126 -0.7811
H -0.4609 -1.8378 1.9060
H 0.1836 4.1252 1.3942
H 0.3773 1.2106 -1.7446
O 2.8943 2.3267 1.3669
H 0.0853 -5.9714 -1.1858
C 0.2669 3.2536 2.0513
H -0.3467 -4.5391 0.6595
H 2.4685 2.4064 -1.4622
H -1.9377 -2.8044 1.7754
C 2.7083 3.5243 2.1118
C 0.4121 1.9907 1.2009
H 0.1776 -1.9459 -2.5205
H -2.0502 -1.0617 1.9720
H 0.1352 -0.3761 -0.0598
C -1.4298 -1.6820 -0.0247
H -0.6672 3.1965 2.6121
C 0.2806 -4.1451 -2.3908
C -0.5175 -2.7703 -0.6134
H -3.2753 -2.7317 -0.4719
H -1.3704 -2.7845 -2.6065
H 1.3647 4.3700 3.5459
H 1.3299 -4.0955 -2.0902
H 1.6704 3.7085 -0.5793
H -3.4945 -1.0374 -0.0641
O 2.2879 -0.2410 1.4354
H 1.5531 2.6198 3.6701
C -0.8052 3.8992 -3.0006
H -1.2374 4.5799 -3.6907
N 2.0917 0.5069 0.2406
H 2.9807 0.4799 -0.2529
C -0.4899 -5.0891 -1.4621
H -1.3901 -5.4385 -1.9696
H 0.2617 1.1145 1.8342
C 1.4627 3.4507 2.9668
C -0.8771 -4.2265 -0.2388

Rotational constants (GHz): 0.412, 0.156, 0.142